Bond strengths (computed, gas phase, 298.15 K, ±0.02 eV)

COc1nsnc1C(OC(F)(F)F)C(C)C

bond  radicals formed                                       bond dissociation enthalpy (eV)
C-O   [CH3] (methyl radical) + CC(C)C(OC(F)(F)F)c1nsnc1[O]  2.970
C-O   C[O] (methoxy radical) + CC(C)C(OC(F)(F)F)c1[c]nsn1   4.623
C-C   COc1[c]nsn1 + CC(C)[CH]OC(F)(F)F                      4.509
C-O   COc1nsnc1[CH]C(C)C + [O]C(F)(F)F                      3.677
C-O   COc1nsnc1C([O])C(C)C + F[C](F)F                       4.558
C-F   COc1nsnc1C(O[C](F)F)C(C)C + [F] (fluorine atom)       5.542
C-C   COc1nsnc1[CH]OC(F)(F)F + C[CH]C (isopropyl radical)   3.386
C-C   C[CH]C(OC(F)(F)F)c1nsnc1OC + [CH3] (methyl radical)   3.905
C-H   [CH2]Oc1nsnc1C(OC(F)(F)F)C(C)C + [H] (hydrogen atom)  4.314
C-H   COc1nsnc1[C](OC(F)(F)F)C(C)C + [H] (hydrogen atom)    3.946
C-H   COc1nsnc1C(OC(F)(F)F)[C](C)C + [H] (hydrogen atom)    4.266
C-H   [CH2]C(C)C(OC(F)(F)F)c1nsnc1OC + [H] (hydrogen atom)  4.429

O=C(O)CC#CCBr

bond  radicals formed                         bond dissociation enthalpy (eV)
C-O   O=[C]CC#CCBr + [OH] (hydroxyl radical)  4.730
C-C   O=[C]O + [CH2]C#CCBr                    3.403
C-C   [CH2]C(=O)O + [C]#CCBr                  5.179
C-C   [C]#CCC(=O)O + [CH2]Br                  5.317
C-Br  [CH2]C#CCC(=O)O + [Br] (bromine atom)   2.481
O-H   [O]C(=O)CC#CCBr + [H] (hydrogen atom)   4.766
C-H   O=C(O)[CH]C#CCBr + [H] (hydrogen atom)  3.704
C-H   O=C(O)CC#C[CH]Br + [H] (hydrogen atom)  3.837

C=CC1CC(O)CCC1=O

bond  radicals formed                             bond dissociation enthalpy (eV)
C-C   [CH]=C (vinyl radical) + O=C1[CH]CC(O)CC1   3.983
C-O   C=CC1C[CH]CCC1=O + [OH] (hydroxyl radical)  4.159
C-H   [CH]=CC1CC(O)CCC1=O + [H] (hydrogen atom)   4.843
C-H   C=[C]C1CC(O)CCC1=O + [H] (hydrogen atom)    4.727
C-H   C=C[C]1CC(O)CCC1=O + [H] (hydrogen atom)    3.427
C-H   C=CC1[CH]C(O)CCC1=O + [H] (hydrogen atom)   4.314
C-H   C=CC1C[C](O)CCC1=O + [H] (hydrogen atom)    4.115
O-H   C=CC1CC([O])CCC1=O + [H] (hydrogen atom)    4.623
C-H   C=CC1CC(O)[CH]CC1=O + [H] (hydrogen atom)   4.305
C-H   C=CC1CC(O)C[CH]C1=O + [H] (hydrogen atom)   4.013

N=C=NCc1ccc(Cl)cc1

bond  radicals formed                              bond dissociation enthalpy (eV)
C-N   [N]=C=N + [CH2]c1ccc(Cl)cc1                  2.673
C-C   [CH2]N=C=N + Clc1cc[c]cc1                    4.161
C-Cl  N=C=NCc1cc[c]cc1 + [Cl] (chlorine atom)      4.204
N-H   [N]=C=NCc1ccc(Cl)cc1 + [H] (hydrogen atom)   3.881
C-H   N=C=N[CH]c1ccc(Cl)cc1 + [H] (hydrogen atom)  3.498
C-H   N=C=NCc1[c]cc(Cl)cc1 + [H] (hydrogen atom)   4.902
C-H   N=C=NCc1c[c]c(Cl)cc1 + [H] (hydrogen atom)   4.966